## Calculated bond strengths of CP(C)(=O)c1cccc(CO)c1 (gas phase, 298.15 K, ±0.5 kcal/mol)

| bond | radicals formed | bond dissociation enthalpy (kcal/mol) |
| --- | --- | --- |
| C-H | CP(C)(=O)c1cc[c]c(CO)c1 + [H] | 112.7 |
| C-H | CP(C)(=O)c1c[c]cc(CO)c1 + [H] | 112.6 |
| C-H | CP(C)(=O)c1[c]c(CO)ccc1 + [H] | 112.1 |
| C-H | CP(C)(=O)c1[c]ccc(CO)c1 + [H] | 111.7 |
| O-H | CP(C)(=O)c1cccc(C[O])c1 + [H] | 104.9 |
| C-H | [CH2]P(C)(=O)c1cccc(CO)c1 + [H] | 102.8 |
| C-C | CP(C)(=O)c1c[c]ccc1 + [CH2]O | 99.3 |
| C-P | C[P](C)=O + OCc1c[c]ccc1 | 97.2 |
| C-P | [CH3] + C[P](=O)c1cccc(CO)c1 | 85.4 |
| C-H | CP(C)(=O)c1cccc([CH]O)c1 + [H] | 82.6 |
| C-O | [CH2]c1cccc(P(C)(C)=O)c1 + [OH] | 81.4 |